**Geometry and vibrations, calculated (isolated molecules, Å, at the energy minimum)**

CP(C)/C=C/C(=O)COC(F)(F)F, C7H10F3O2P

Harmonic vibrations (cm^-1): 22, 29, 42, 60, 96, 106, 150, 183, 203, 216, 234, 257, 264, 316, 357, 404, 446, 519, 533, 579, 623, 655, 681, 684, 734, 785, 816, 828, 862, 876, 923, 926, 970, 1009, 1023, 1102, 1176, 1198, 1234, 1272, 1314, 1317, 1324, 1331, 1341, 1388, 1468, 1468, 1479, 1482, 1484, 1621, 1744, 3031, 3036, 3088, 3122, 3127, 3130, 3132, 3134, 3149, 3204
Zero-point energy: 104.8 kcal/mol
Entropy at 298.15 K (vibrations below 60 cm^-1 counted as 60): 513.6 J/(mol K)
Rotational constants (GHz): 1.114, 0.343, 0.294

23
CP(C)/C=C/C(=O)COC(F)(F)F
H 3.49 -1.60 2.27
H 2.35 -2.81 1.71
H -0.27 -2.19 0.97
H -2.74 -0.15 -2.37
O -1.94 1.56 -1.47
H 2.65 1.19 2.36
H -0.57 0.81 0.42
F -0.15 0.76 -2.52
H -3.52 0.44 -0.90
F -0.52 2.88 -2.40
C 1.74 0.93 1.81
P 1.22 -0.75 2.33
C -1.80 -0.74 -0.55
C -0.03 -1.14 1.09
C -0.74 -0.26 0.37
H 1.94 0.98 0.74
O -2.12 -1.91 -0.65
H 2.83 -1.50 0.62
F -1.72 1.64 -3.68
C -1.10 1.70 -2.50
C -2.56 0.27 -1.38
C 2.60 -1.76 1.65
H 0.97 1.65 2.08

CP(C)/C=C\C(=O)COC(F)(F)F, C7H10F3O2P

Harmonic vibrations (cm^-1): 18, 33, 42, 69, 103, 119, 162, 181, 193, 211, 232, 264, 271, 345, 377, 415, 453, 518, 572, 624, 639, 647, 683, 699, 704, 725, 735, 839, 865, 879, 916, 927, 973, 999, 1023, 1105, 1192, 1200, 1206, 1250, 1311, 1317, 1322, 1329, 1388, 1409, 1465, 1472, 1479, 1487, 1489, 1596, 1729, 3029, 3039, 3086, 3117, 3120, 3126, 3131, 3148, 3166, 3197
Zero-point energy: 104.9 kcal/mol
Entropy at 298.15 K (vibrations below 60 cm^-1 counted as 60): 508.4 J/(mol K)
Rotational constants (GHz): 1.681, 0.294, 0.286

23
CP(C)/C=C\C(=O)COC(F)(F)F
P 1.78 -1.58 0.05
F -2.04 2.10 -0.90
H 1.96 0.55 1.31
C -1.21 -0.38 0.43
H -3.29 -0.20 -0.03
H -0.29 1.30 1.48
H 1.82 -0.27 -2.03
F -2.90 3.51 0.48
H -2.93 -0.47 1.68
C 1.51 -1.27 -1.74
O -2.74 1.45 1.11
H 0.46 -1.43 -1.99
H 2.11 -2.00 -2.29
H 4.13 -2.00 -0.39
H 3.83 -0.25 -0.34
C -2.63 0.06 0.78
C 1.19 -0.04 0.82
F -4.14 2.05 -0.50
C 3.58 -1.20 0.12
H 3.91 -1.19 1.16
C -2.95 2.26 0.06
O -1.09 -1.41 -0.20
C -0.08 0.39 0.94

O=C[C@@H]1CO[C@@H](C(F)(F)F)C1, C6H7F3O2

Harmonic vibrations (cm^-1): 42, 69, 89, 140, 168, 251, 299, 357, 362, 416, 525, 579, 600, 677, 714, 762, 819, 846, 937, 948, 978, 980, 999, 1090, 1126, 1144, 1175, 1213, 1228, 1240, 1257, 1309, 1324, 1342, 1377, 1383, 1416, 1430, 1492, 1529, 1784, 2927, 3042, 3075, 3094, 3098, 3111, 3156
Zero-point energy: 82.8 kcal/mol
Entropy at 298.15 K (vibrations below 60 cm^-1 counted as 60): 414.5 J/(mol K)
Rotational constants (GHz): 2.287, 0.710, 0.667

18
O=C[C@@H]1CO[C@@H](C(F)(F)F)C1
H 1.83 -0.72 0.67
H 1.23 -1.00 -1.66
H -0.40 -2.89 -1.35
F -0.48 1.94 2.57
H -0.88 0.78 -1.56
O -1.83 -1.50 -1.59
F 1.30 1.87 1.36
H 0.74 1.27 -1.02
C -0.08 0.57 -0.86
C -0.04 1.87 1.32
C 0.85 -1.15 0.48
C -0.58 0.66 0.59
C 0.41 -0.87 -0.96
H 0.86 -2.20 0.74
F -0.41 2.99 0.69
C -0.69 -1.83 -1.34
O -0.15 -0.52 1.27
H -1.67 0.70 0.66

O=C[C@@H]1CO[C@H](C(F)(F)F)C1, C6H7F3O2

Harmonic vibrations (cm^-1): 49, 59, 94, 140, 209, 236, 282, 338, 364, 409, 531, 578, 590, 658, 716, 765, 798, 857, 923, 939, 974, 1012, 1032, 1078, 1117, 1150, 1176, 1207, 1225, 1246, 1252, 1320, 1326, 1334, 1367, 1392, 1420, 1442, 1502, 1524, 1788, 2929, 3035, 3059, 3059, 3081, 3132, 3143
Zero-point energy: 82.7 kcal/mol
Entropy at 298.15 K (vibrations below 60 cm^-1 counted as 60): 414.2 J/(mol K)
Rotational constants (GHz): 1.861, 0.857, 0.794

18
O=C[C@@H]1CO[C@H](C(F)(F)F)C1
F -1.71 2.20 1.30
C -1.61 1.23 0.40
C 0.84 -0.95 -0.34
H 1.94 -0.41 1.46
H -1.01 -0.48 -1.43
H 2.50 0.40 -0.02
C -0.06 -0.02 -1.16
H -0.82 -2.39 -0.01
C 1.63 0.02 0.52
F -2.54 1.44 -0.54
C 0.06 -1.96 0.49
O 0.72 1.08 0.80
F -1.91 0.08 1.01
O 0.39 -2.31 1.59
C -0.23 1.19 -0.23
H -0.11 2.14 -0.77
H 1.49 -1.54 -0.99
H 0.44 0.28 -2.07